**Deprotonation enthalpies (computed, gas phase, 298.15 K, machine-learned potential, ±2 kJ/mol)**

O=CC1CN1CO:

| ion formed | atom | deprotonation enthalpy (kJ/mol) |
| --- | --- | --- |
| O=CC1CN1C[O-] | O | 1492.5 |
| O=C[C-]1CN1CO | C | 1515.6 |

N#CC[SiH2][N+](=O)[O-]:

| ion formed | atom | deprotonation enthalpy (kJ/mol) |
| --- | --- | --- |
| N#C[CH-][SiH2][N+](=O)[O-] | C | 1394.2 |

CC(=O)ON=CC#N:

| ion formed | atom | deprotonation enthalpy (kJ/mol) |
| --- | --- | --- |
| [CH2-]C(=O)ON=CC#N | C | 1477.5 |

NCC1CCCC(F)C1:

| ion formed | atom | deprotonation enthalpy (kJ/mol) |
| --- | --- | --- |
| [NH-]CC1CCCC(F)C1 | N | 1632.2 |

Nc1ccsc1CCO:

| ion formed | atom | deprotonation enthalpy (kJ/mol) |
| --- | --- | --- |
| [NH-]c1ccsc1CCO | N | 1498.1 |
| Nc1ccsc1CC[O-] | O | 1508.0 |

COC(=S)CCC#N:

| ion formed | atom | deprotonation enthalpy (kJ/mol) |
| --- | --- | --- |
| COC(=S)C[CH-]C#N | C | 1520.6 |

C#CC=Cc1nncs1:

| ion formed | atom | deprotonation enthalpy (kJ/mol) |
| --- | --- | --- |
| [C-]#CC=Cc1nncs1 | C | 1496.0 |

CN(C)C1CCCC1=O:

| ion formed | atom | deprotonation enthalpy (kJ/mol) |
| --- | --- | --- |
| CN(C)C1CC[CH-]C1=O | C | 1516.6 |
| CN(C)[C-]1CCCC1=O | C | 1519.1 |